## Heats of reaction, calculated (gas phase, 298.15 K, machine-learned potential, ±0.6 kcal/mol)

| reaction | reaction enthalpy (kcal/mol) |
| --- | --- |
| C=C(C)C(=O)OC + O = C=C(C)C(=O)O + CO | 4.7 |
| C=C(C)C(=O)OC + C=CC=C = COC(=O)C1(C)CC=CCC1 | -38.1 |